Enthalpies of homolysis, computed (gas phase, 298.15 K, some bonds left out, machine-learned potential, ±2 kJ/mol)

**COCC(C)(C)[N+](=O)[O-]**

bond,radicals formed,enthalpy of homolysis (kJ/mol)
C-H,[CH2]C(C)(COC)[N+](=O)[O-] + [H] (hydrogen atom),430
C-H,[CH2]OCC(C)(C)[N+](=O)[O-] + [H] (hydrogen atom),406
C-H,CO[CH]C(C)(C)[N+](=O)[O-] + [H] (hydrogen atom),396
C-O,C[O] (methoxy radical) + [CH2]C(C)(C)[N+](=O)[O-],363
C-C,COC[C](C)[N+](=O)[O-] + [CH3] (methyl radical),359
C-O,[CH3] (methyl radical) + CC(C)(C[O])[N+](=O)[O-],353
C-C,[CH2]OC + C[C](C)[N+](=O)[O-],337
C-N,COC[C](C)C + O=[N+][O-],261

**C#Cc1nc(OC)c[nH]1**

bond,radicals formed,enthalpy of homolysis (kJ/mol)
C-C,[C]#C + COc1c[nH][c]n1,602
C-H,[C]#Cc1nc(OC)c[nH]1 + [H] (hydrogen atom),510
C-H,C#Cc1nc(OC)[c][nH]1 + [H] (hydrogen atom),491
C-O,C#Cc1n[c]c[nH]1 + C[O] (methoxy radical),448
C-H,C#Cc1nc(O[CH2])c[nH]1 + [H] (hydrogen atom),410
N-H,C#CC1=NC(OC)=C[N]1 + [H] (hydrogen atom),347
C-O,C#Cc1nc([O])c[nH]1 + [CH3] (methyl radical),254

**C=C(C(=O)OC)C1CC1**

bond,radicals formed,enthalpy of homolysis (kJ/mol)
C-H,[CH]=C(C(=O)OC)C1CC1 + [H] (hydrogen atom),468
C-C,C=[C]C(=O)OC + [CH]1CC1,466
C-H,C=C(C(=O)OC)C1[CH]C1 + [H] (hydrogen atom),454
C-C,C=[C]C1CC1 + CO[C]=O,423
C-H,[CH2]OC(=O)C(=C)C1CC1 + [H] (hydrogen atom),414
C-O,C=C([C]=O)C1CC1 + C[O] (methoxy radical),412
C-H,C=C([C]1CC1)C(=O)OC + [H] (hydrogen atom),401
C-O,C=C(C([O])=O)C1CC1 + [CH3] (methyl radical),363

**C=CC1(B(O)OCCO)CCCC(NN)C1**

bond,radicals formed,enthalpy of homolysis (kJ/mol)
B-O,C=CC1([B]OCCO)CCCC(NN)C1 + [OH] (hydroxyl radical),616
B-O,C=CC1([B]O)CCCC(NN)C1 + [O]CCO,574
C-H,[CH]=CC1(B(O)OCCO)CCCC(NN)C1 + [H] (hydrogen atom),464
C-H,C=[C]C1(B(O)OCCO)CCCC(NN)C1 + [H] (hydrogen atom),448
O-H,C=CC1(B(O)OCC[O])CCCC(NN)C1 + [H] (hydrogen atom),445
C-H,C=CC1(B(O)OCCO)[CH]C(NN)CCC1 + [H] (hydrogen atom),419
C-H,C=CC1(B(O)OCCO)CC[CH]C(NN)C1 + [H] (hydrogen atom),419
C-H,C=CC1(B(O)OCCO)[CH]CCC(NN)C1 + [H] (hydrogen atom),418
C-H,C=CC1(B(O)OCCO)C[CH]CC(NN)C1 + [H] (hydrogen atom),414
C-H,C=CC1(B(O)OC[CH]O)CCCC(NN)C1 + [H] (hydrogen atom),410
C-O,[CH2]COB(O)C1(C=C)CCCC(NN)C1 + [OH] (hydroxyl radical),405
C-H,C=CC1(B(O)O[CH]CO)CCCC(NN)C1 + [H] (hydrogen atom),402
C-C,[CH]=C (vinyl radical) + NNC1CCC[C](B(O)OCCO)C1,379
C-C,[CH2]OB(O)C1(C=C)CCCC(NN)C1 + [CH2]O,367
C-H,C=CC1(B(O)OCCO)CCC[C](NN)C1 + [H] (hydrogen atom),366
C-B,C=C[C]1CCCC(NN)C1 + O[B]OCCO,363
N-H,C=CC1(B(O)OCCO)CCCC(N[NH])C1 + [H] (hydrogen atom),341
N-H,C=CC1(B(O)OCCO)CCCC([N]N)C1 + [H] (hydrogen atom),337
C-N,C=CC1(B(O)OCCO)C[CH]CCC1 + [NH]N,286
N-N,C=CC1(B(O)OCCO)CCCC([NH])C1 + [NH2] (amino radical),272

**CC(=O)Nc1ccc(C2CC2)nc1**

bond,radicals formed,enthalpy of homolysis (kJ/mol)
C-H,CC(=O)Nc1[c]cc(C2CC2)nc1 + [H] (hydrogen atom),469
C-H,CC(=O)Nc1c[c]c(C2CC2)nc1 + [H] (hydrogen atom),467
C-C,CC(=O)Nc1cc[c]nc1 + [CH]1CC1,462
C-N,CC([NH])=O + [c]1ccc(C2CC2)nc1,456
C-H,CC(=O)Nc1ccc(C2[CH]C2)nc1 + [H] (hydrogen atom),455
C-H,CC(=O)Nc1[c]nc(C2CC2)cc1 + [H] (hydrogen atom),444
C-H,CC(=O)Nc1ccc([C]2CC2)nc1 + [H] (hydrogen atom),415
C-H,[CH2]C(=O)Nc1ccc(C2CC2)nc1 + [H] (hydrogen atom),410
N-H,CC(=O)[N]c1ccc(C2CC2)nc1 + [H] (hydrogen atom),396
C-C,[CH3] (methyl radical) + O=[C]Nc1ccc(C2CC2)nc1,369
C-N,C[C]=O (acetyl radical) + [NH]c1ccc(C2CC2)nc1,339

**CS(=O)(=O)C(=O)C=CC(O)c1ccccc1**

bond,radicals formed,enthalpy of homolysis (kJ/mol)
C-H,CS(=O)(=O)C(=O)C=CC(O)c1cc[c]cc1 + [H] (hydrogen atom),473
C-H,CS(=O)(=O)C(=O)C=CC(O)c1[c]cccc1 + [H] (hydrogen atom),473
C-H,CS(=O)(=O)C(=O)C=CC(O)c1c[c]ccc1 + [H] (hydrogen atom),472
C-H,CS(=O)(=O)C(=O)C=[C]C(O)c1ccccc1 + [H] (hydrogen atom),462
O-H,CS(=O)(=O)C(=O)C=CC([O])c1ccccc1 + [H] (hydrogen atom),449
C-H,CS(=O)(=O)C(=O)[C]=CC(O)c1ccccc1 + [H] (hydrogen atom),445
C-H,[CH2]S(=O)(=O)C(=O)C=CC(O)c1ccccc1 + [H] (hydrogen atom),441
C-C,[CH]=CC(=O)S(C)(=O)=O + O[CH]c1ccccc1,367
C-C,CS(=O)(=O)C(=O)C=C[CH]O + [c]1ccccc1 (phenyl radical),304
C-O,CS(=O)(=O)C(=O)C=C[CH]c1ccccc1 + [OH] (hydroxyl radical),293
C-S,[CH3] (methyl radical) + O=C(C=CC(O)c1ccccc1)[S](=O)=O,290
C-H,CS(=O)(=O)C(=O)C=C[C](O)c1ccccc1 + [H] (hydrogen atom),267
C-S,C[S](=O)=O + O=[C]C=CC(O)c1ccccc1,248